## Bond dissociation enthalpy by substituent, calculated (isolated molecules, 298.15 K, ±0.02 eV)

substituent    molecule                  product                           bond dissociation enthalpy (eV)
tert-butyl     CC(C)(C)CC(N)CC(=O)O      CC(C)(C)C[C](N)CC(=O)O + [H]      3.881
mercapto       NC(CS)CC(=O)O             N[C](CS)CC(=O)O + [H]             3.935
nitro          NC(CC(=O)O)C[N+](=O)[O-]  N[C](CC(=O)O)C[N+](=O)[O-] + [H]  3.936
fluoro         NC(CF)CC(=O)O             N[C](CF)CC(=O)O + [H]             3.969
carbamoyl      NC(=O)CC(N)CC(=O)O        N[C](CC(N)=O)CC(=O)O + [H]        3.972
benzyl         NC(CCc1ccccc1)CC(=O)O     N[C](CCc1ccccc1)CC(=O)O + [H]     3.984
vinyl          C=CCC(N)CC(=O)O           C=CC[C](N)CC(=O)O + [H]           3.996
formyl         NC(CC=O)CC(=O)O           N[C](CC=O)CC(=O)O + [H]           4.003
acetyl         CC(=O)CC(N)CC(=O)O        CC(=O)C[C](N)CC(=O)O + [H]        4.004
hydroxy        NC(CO)CC(=O)O             N[C](CO)CC(=O)O + [H]             4.011
methyl         CCC(N)CC(=O)O             CC[C](N)CC(=O)O + [H]             4.032
hydroxymethyl  NC(CCO)CC(=O)O            N[C](CCO)CC(=O)O + [H]            4.047